Computed conformers (gas phase, atoms numbered as in the SMILES, hydrogens last, ±0.4 kJ/mol)

FC(F)(F)NC(=S)NS

conformer,shape,energy above the lowest (kJ/mol)
1,F1-C2-N5-C6 179°; C2-N5-C6-S7 4°; N5-C6-N8-S9 2°; C6-N8-S9-H12 -90°,0.00
2,F1-C2-N5-C6 170°; C2-N5-C6-S7 -148°; N5-C6-N8-S9 -177°; C6-N8-S9-H12 -66°,6.02
3,F1-C2-N5-C6 -61°; C2-N5-C6-S7 -1°; N5-C6-N8-S9 -177°; C6-N8-S9-H12 -63°,19.80
4,F1-C2-N5-C6 46°; C2-N5-C6-S7 -121°; N5-C6-N8-S9 45°; C6-N8-S9-H12 -112°,23.89

FC(F)(F)ONC(=S)Nc1ccc(Cl)cc1

conformer,shape,energy above the lowest (kJ/mol)
1,F1-C2-O5-N6 -59°; C2-O5-N6-C7 -127°; O5-N6-C7-S8 -153°; N6-C7-N9-C10 178°; C7-N9-C10-C11 156°,0.00
2,F1-C2-O5-N6 60°; C2-O5-N6-C7 128°; O5-N6-C7-S8 153°; N6-C7-N9-C10 -178°; C7-N9-C10-C11 11°,0.56
3,F1-C2-O5-N6 -178°; C2-O5-N6-C7 -85°; O5-N6-C7-S8 155°; N6-C7-N9-C10 -179°; C7-N9-C10-C11 178°,11.53
4,F1-C2-O5-N6 58°; C2-O5-N6-C7 79°; O5-N6-C7-S8 -146°; N6-C7-N9-C10 17°; C7-N9-C10-C11 -150°,19.37
5,F1-C2-O5-N6 179°; C2-O5-N6-C7 -122°; O5-N6-C7-S8 21°; N6-C7-N9-C10 1°; C7-N9-C10-C11 -48°,20.88

FC(F)(F)ONC(=S)Nc1ccco1

conformer,shape,energy above the lowest (kJ/mol)
1,F1-C2-O5-N6 -180°; C2-O5-N6-C7 -127°; O5-N6-C7-S8 -155°; N6-C7-N9-C10 176°; C7-N9-C10-C11 -7°,0.00
2,F1-C2-O5-N6 -58°; C2-O5-N6-C7 -127°; O5-N6-C7-S8 -154°; N6-C7-N9-C10 173°; C7-N9-C10-C11 102°,8.21
3,F1-C2-O5-N6 -178°; C2-O5-N6-C7 -86°; O5-N6-C7-S8 155°; N6-C7-N9-C10 -178°; C7-N9-C10-C11 7°,10.71
4,F1-C2-O5-N6 179°; C2-O5-N6-C7 -122°; O5-N6-C7-S8 21°; N6-C7-N9-C10 2°; C7-N9-C10-C11 -35°,20.41

FC(F)(F)c1ccc(NC(=S)NC2CC2)cc1

conformer,shape,energy above the lowest (kJ/mol)
1,F1-C2-C5-C6 140°; C7-C8-N9-C10 -29°; C8-N9-C10-S11 2°; N9-C10-N12-C13 -12°; C10-N12-C13-C14 149°,0.00
2,F1-C2-C5-C6 148°; C7-C8-N9-C10 174°; C8-N9-C10-S11 -1°; N9-C10-N12-C13 13°; C10-N12-C13-C14 -79°,0.59
3,F1-C2-C5-C6 -93°; C7-C8-N9-C10 -141°; C8-N9-C10-S11 -175°; N9-C10-N12-C13 175°; C10-N12-C13-C14 154°,1.83
4,F1-C2-C5-C6 -51°; C7-C8-N9-C10 136°; C8-N9-C10-S11 175°; N9-C10-N12-C13 178°; C10-N12-C13-C14 149°,3.76
5,F1-C2-C5-C6 24°; C7-C8-N9-C10 -158°; C8-N9-C10-S11 -146°; N9-C10-N12-C13 24°; C10-N12-C13-C14 114°,5.71

FC(F)NC(=S)NC1CC1

conformer,shape,energy above the lowest (kJ/mol)
1,F1-C2-N4-C5 99°; C2-N4-C5-S6 8°; N4-C5-N7-C8 -9°; C5-N7-C8-C9 146°,0.00
2,F1-C2-N4-C5 -50°; C2-N4-C5-S6 154°; N4-C5-N7-C8 -179°; C5-N7-C8-C9 -82°,9.72
3,F1-C2-N4-C5 92°; C2-N4-C5-S6 6°; N4-C5-N7-C8 -175°; C5-N7-C8-C9 -83°,10.51
4,F1-C2-N4-C5 -65°; C2-N4-C5-S6 -159°; N4-C5-N7-C8 -177°; C5-N7-C8-C9 -83°,10.82
5,F1-C2-N4-C5 -80°; C2-N4-C5-S6 -150°; N4-C5-N7-C8 -179°; C5-N7-C8-C9 -152°,14.27

FC(F)NC(=S)NC1CCC1

conformer,shape,energy above the lowest (kJ/mol)
1,F1-C2-N4-C5 -97°; C2-N4-C5-S6 -6°; N4-C5-N7-C8 5°; C5-N7-C8-C9 179°,0.00
2,F1-C2-N4-C5 -51°; C2-N4-C5-S6 156°; N4-C5-N7-C8 179°; C5-N7-C8-C9 176°,0.01
3,F1-C2-N4-C5 99°; C2-N4-C5-S6 11°; N4-C5-N7-C8 -179°; C5-N7-C8-C9 173°,1.51
4,F1-C2-N4-C5 143°; C2-N4-C5-S6 -7°; N4-C5-N7-C8 3°; C5-N7-C8-C9 -174°,4.83
5,F1-C2-N4-C5 -65°; C2-N4-C5-S6 -160°; N4-C5-N7-C8 180°; C5-N7-C8-C9 -177°,5.69